Conformers of CS[C@@H]1CCC(=O)[C@H](N(C)C)C1, computed (gas phase, atoms numbered as in the SMILES, hydrogens last, ±0.4 kJ/mol)

conformer	shape	ΔE (kJ/mol)
1	C1-S2-C3-C4 -170°; C6-C8-N9-C10 -63°	0.0
2	C1-S2-C3-C4 -69°; C6-C8-N9-C10 66°	1.0
3	C1-S2-C3-C4 68°; C6-C8-N9-C10 66°	2.9
4	C1-S2-C3-C4 -69°; C6-C8-N9-C10 -72°	5.1
5	C1-S2-C3-C4 -168°; C6-C8-N9-C10 161°	5.1